## Electron affinities of radicals, computed (isolated molecules, 298.15 K, ±1.9 kJ/mol)

{"radical": "NCOC(=O)[C](O)Cl", "anion": "NCOC(=O)[C-](O)Cl", "electron_affinity_kj_per_mol": 169.4}
{"radical": "CC(C)[CH]C(=O)NCF", "anion": "CC(C)[CH-]C(=O)NCF", "electron_affinity_kj_per_mol": 172.2}
{"radical": "C=CCC(Cl)=N[O]", "anion": "C=CCC(Cl)=N[O-]", "electron_affinity_kj_per_mol": 202.8}
{"radical": "CCN=C[CH]C(=O)O", "anion": "CCN=C[CH-]C(=O)O", "electron_affinity_kj_per_mol": 241.4}
{"radical": "CC(C)CC(=O)[N]CF", "anion": "CC(C)CC(=O)[N-]CF", "electron_affinity_kj_per_mol": 300.1}
{"radical": "CCN=CCC([O])=O", "anion": "CCN=CCC(=O)[O-]", "electron_affinity_kj_per_mol": 351.1}